Computed reaction enthalpies from bond strengths (gas phase, 298.15 K, bond dissociation enthalpies in kJ/mol, from a machine-learned potential, ±2 kJ/mol)

C#Cc1cnsc1NC + F (hydrogen fluoride) → C#CF (fluoroacetylene) + CNc1ccns1
Broken: C-C in C#Cc1cnsc1NC 611.9, F-H in F (hydrogen fluoride) 570.3
Formed: C-F in C#CF (fluoroacetylene) 542.4, C-H in CNc1ccns1 488.4
ΔH = 1182.2 - 1030.8 = 151.4 kJ/mol

C#Cc1nc(Br)n[nH]1 + ClCl (chlorine) → Clc1nc(Br)n[nH]1 + C#CCl (chloroacetylene)
Broken: C-C in C#Cc1nc(Br)n[nH]1 601.2, Cl-Cl in ClCl (chlorine) 242.0
Formed: C-Cl in Clc1nc(Br)n[nH]1 416.0, C-Cl in C#CCl (chloroacetylene) 458.6
ΔH = 843.2 - 874.6 = -31.4 kJ/mol

C#Cc1nc(CC(S)(C#N)Cc2ccnnc2O)ns1 + ClCl (chlorine) → Cl (hydrogen chloride) + C#Cc1nc(C(Cl)C(S)(C#N)Cc2ccnnc2O)ns1
Broken: H-C in C#Cc1nc(CC(S)(C#N)Cc2ccnnc2O)ns1 381.9, Cl-Cl in ClCl (chlorine) 242.0
Formed: H-Cl in Cl (hydrogen chloride) 431.1, C-Cl in C#Cc1nc(C(Cl)C(S)(C#N)Cc2ccnnc2O)ns1 296.7
ΔH = 623.9 - 727.8 = -103.9 kJ/mol